**Computed bonds broken and formed (isolated molecules, 298.15 K, bond dissociation enthalpies in kcal/mol, ±0.5 kcal/mol)**

O=C=CC=CCCO + methane (C) -> methanol (CO) + CCC=CC=C=O; broken O-C in O=C=CC=CCCO 96.1, C-H in methane (C) 104.7; formed O-C in methanol (CO) 91.8, C-H in CCC=CC=C=O 102.1; ΔH 200.8 - 193.9 = 6.9 kcal/mol

O=[N+]([O-])C1CCC(F)CC1 + hydrogen chloride (Cl) -> FC1CCC(Cl)CC1 + O=[NH+][O-]; broken C-N in O=[N+]([O-])C1CCC(F)CC1 62.4, Cl-H in hydrogen chloride (Cl) 103.0; formed C-Cl in FC1CCC(Cl)CC1 86.5, N-H in O=[NH+][O-] 70.4; ΔH 165.4 - 156.9 = 8.5 kcal/mol

CC(=O)c1cc(C(N)=O)cc(C(C)=O)n1 + hydrogen sulfide (S) -> CC(=O)S + CC(=O)c1cc(C(N)=O)ccn1; broken C-C in CC(=O)c1cc(C(N)=O)cc(C(C)=O)n1 93.7, S-H in hydrogen sulfide (S) 90.9; formed C-S in CC(=O)S 74.1, C-H in CC(=O)c1cc(C(N)=O)ccn1 108.4; ΔH 184.6 - 182.5 = 2.1 kcal/mol

OC(Cl)CCCl + chloromethane (CCl) -> methane (C) + OC(Cl)CC(Cl)Cl; broken H-C in OC(Cl)CCCl 98.1, C-Cl in chloromethane (CCl) 83.6; formed H-C in methane (C) 104.7, C-Cl in OC(Cl)CC(Cl)Cl 79.5; ΔH 181.7 - 184.2 = -2.5 kcal/mol

CC(C)N1CCN(CO)CC1 + bromine (BrBr) -> OCBr + CC(C)N1CCN(Br)CC1; broken C-N in CC(C)N1CCN(CO)CC1 82.7, Br-Br in bromine (BrBr) 46.0; formed C-Br in OCBr 68.7, N-Br in CC(C)N1CCN(Br)CC1 48.8; ΔH 128.7 - 117.5 = 11.2 kcal/mol